Conformers (computed, isolated molecules, atoms numbered as in the SMILES, hydrogens last, ±0.4 kJ/mol)

CC[C@H]1CC[C@@H]1c1ccncc1

conformer: shape | ΔE (kJ/mol)
1: C1-C2-C3-C4 -173°; C5-C6-C7-C8 -55° | 0.0
2: C1-C2-C3-C4 68°; C5-C6-C7-C8 130° | 0.6
3: C1-C2-C3-C4 67°; C5-C6-C7-C8 -131° | 2.4
4: C1-C2-C3-C4 -56°; C5-C6-C7-C8 -49° | 5.5
5: C1-C2-C3-C4 -61°; C5-C6-C7-C8 38° | 7.5

CC(=O)O[C@H](F)CCl

1: C1-C2-O4-C5 179°; C2-O4-C5-F6 -88°; O4-C5-C7-Cl8 -69° | 0.0
2: C1-C2-O4-C5 178°; C2-O4-C5-F6 -83°; O4-C5-C7-Cl8 -176° | 3.2
3: C1-C2-O4-C5 175°; C2-O4-C5-F6 -153°; O4-C5-C7-Cl8 -178° | 6.6
4: C1-C2-O4-C5 178°; C2-O4-C5-F6 -160°; O4-C5-C7-Cl8 54° | 8.4

NC(=O)/N=C/C=C/c1ccco1

1: H13-N1-C2-O3 -179°; N1-C2-N4-C5 179°; N4-C5-C6-C7 -180°; C6-C7-C8-C9 180° | 0.0
2: H13-N1-C2-O3 -179°; N1-C2-N4-C5 179°; N4-C5-C6-C7 180°; C6-C7-C8-C9 0° | 4.8
3: H13-N1-C2-O3 179°; N1-C2-N4-C5 179°; N4-C5-C6-C7 -1°; C6-C7-C8-C9 180° | 9.2
4: H13-N1-C2-O3 178°; N1-C2-N4-C5 -179°; N4-C5-C6-C7 0°; C6-C7-C8-C9 0° | 15.3

NC(=O)/N=C\C=C/c1ccco1

1: H13-N1-C2-O3 13°; N1-C2-N4-C5 -118°; N4-C5-C6-C7 178°; C6-C7-C8-C9 179° | 0.0
2: H13-N1-C2-O3 164°; N1-C2-N4-C5 -130°; N4-C5-C6-C7 -170°; C6-C7-C8-C9 26° | 4.7